Computed reaction enthalpies from bond strengths (isolated molecules, 298.15 K, bond dissociation enthalpies in kcal/mol, machine-learned potential, ±0.5 kcal/mol)

O=Cc1cc[nH]c(=O)c1 + OO → O=CO + O=c1cc(O)cc[nH]1: ΔH -75.7 kcal/mol
  broken: C-C in O=Cc1cc[nH]c(=O)c1 96.2, O-O in OO 50.1
  formed: C-O in O=CO 109.2, C-O in O=c1cc(O)cc[nH]1 112.8